Conformers (calculated, gas phase, atoms numbered as in the SMILES, hydrogens last, from a machine-learned potential, ±0.4 kJ/mol):

C=C(/C=C/Oc1ccccc1)CC(C)=O

| conformer | shape | ΔE (kJ/mol) |
| --- | --- | --- |
| 1 | C1-C2-C3-C4 176°; C3-C4-O5-C6 -160°; C4-O5-C6-C7 -157°; C1-C2-C12-C13 113°; C2-C12-C13-C14 -62° | 0.00 |
| 2 | C1-C2-C3-C4 180°; C3-C4-O5-C6 157°; C4-O5-C6-C7 -28°; C1-C2-C12-C13 114°; C2-C12-C13-C14 -51° | 4.52 |
| 3 | C1-C2-C3-C4 179°; C3-C4-O5-C6 0°; C4-O5-C6-C7 -89°; C1-C2-C12-C13 113°; C2-C12-C13-C14 -53° | 7.08 |
| 4 | C1-C2-C3-C4 -177°; C3-C4-O5-C6 -4°; C4-O5-C6-C7 108°; C1-C2-C12-C13 -112°; C2-C12-C13-C14 54° | 7.57 |
| 5 | C1-C2-C3-C4 -178°; C3-C4-O5-C6 -143°; C4-O5-C6-C7 -155°; C1-C2-C12-C13 112°; C2-C12-C13-C14 172° | 9.37 |

C=C(/C=C\Oc1ccccc1)CC(C)=O

| conformer | shape | ΔE (kJ/mol) |
| --- | --- | --- |
| 1 | C1-C2-C3-C4 177°; C3-C4-O5-C6 143°; C4-O5-C6-C7 -37°; C1-C2-C12-C13 118°; C2-C12-C13-C14 164° | 0.00 |
| 2 | C1-C2-C3-C4 174°; C3-C4-O5-C6 153°; C4-O5-C6-C7 -20°; C1-C2-C12-C13 -110°; C2-C12-C13-C14 23° | 3.70 |
| 3 | C1-C2-C3-C4 -174°; C3-C4-O5-C6 -161°; C4-O5-C6-C7 -159°; C1-C2-C12-C13 111°; C2-C12-C13-C14 -23° | 3.79 |
| 4 | C1-C2-C3-C4 -173°; C3-C4-O5-C6 147°; C4-O5-C6-C7 163°; C1-C2-C12-C13 114°; C2-C12-C13-C14 -24° | 4.31 |
| 5 | C1-C2-C3-C4 -18°; C3-C4-O5-C6 -158°; C4-O5-C6-C7 -150°; C1-C2-C12-C13 118°; C2-C12-C13-C14 -54° | 12.41 |

C=C(/C=C\Oc1ccccc1)COC

| conformer | shape | ΔE (kJ/mol) |
| --- | --- | --- |
| 1 | C1-C2-C3-C4 168°; C3-C4-O5-C6 136°; C4-O5-C6-C7 -27°; C1-C2-C12-O13 121°; C2-C12-O13-C14 170° | 0.00 |
| 2 | C1-C2-C3-C4 -178°; C3-C4-O5-C6 -149°; C4-O5-C6-C7 27°; C1-C2-C12-O13 -1°; C2-C12-O13-C14 180° | 0.66 |
| 3 | C1-C2-C3-C4 167°; C3-C4-O5-C6 142°; C4-O5-C6-C7 156°; C1-C2-C12-O13 123°; C2-C12-O13-C14 -66° | 2.93 |
| 4 | C1-C2-C3-C4 176°; C3-C4-O5-C6 -150°; C4-O5-C6-C7 -154°; C1-C2-C12-O13 6°; C2-C12-O13-C14 85° | 4.09 |
| 5 | C1-C2-C3-C4 170°; C3-C4-O5-C6 -165°; C4-O5-C6-C7 32°; C1-C2-C12-O13 116°; C2-C12-O13-C14 -67° | 6.66 |

C=C(/C=C/Oc1ccccc1)OC

| conformer | shape | ΔE (kJ/mol) |
| --- | --- | --- |
| 1 | C1-C2-C3-C4 -179°; C3-C4-O5-C6 153°; C4-O5-C6-C7 154°; C1-C2-O12-C13 0° | 0.00 |
| 2 | C1-C2-C3-C4 -180°; C3-C4-O5-C6 0°; C4-O5-C6-C7 89°; C1-C2-O12-C13 1° | 2.62 |
| 3 | C1-C2-C3-C4 -179°; C3-C4-O5-C6 -3°; C4-O5-C6-C7 -82°; C1-C2-O12-C13 0° | 2.74 |

C=C(/C=C\P(C)C)C(F)(F)F

| conformer | shape | ΔE (kJ/mol) |
| --- | --- | --- |
| 1 | C1-C2-C3-C4 -39°; C3-C4-P5-C6 -151°; C1-C2-C8-F9 -120° | 0.00 |
| 2 | C1-C2-C3-C4 -33°; C3-C4-P5-C6 -60°; C1-C2-C8-F9 -120° | 0.20 |
| 3 | C1-C2-C3-C4 -178°; C3-C4-P5-C6 156°; C1-C2-C8-F9 114° | 12.04 |